**Computed enthalpies of homolysis (isolated molecules, 298.15 K, some bonds left out, ±0.5 kcal/mol)**

**O=C(O)c1csc(-c2ccccc2)n1**

bond: radicals formed; enthalpy of homolysis (kcal/mol)
C-O: O=[C]c1csc(-c2ccccc2)n1 + [OH]; 110.5
C-C: O=[C]O + [c]1csc(-c2ccccc2)n1; 107.9
C-C: O=C(O)c1cs[c]n1 + [c]1ccccc1; 121.1
O-H: [O]C(=O)c1csc(-c2ccccc2)n1 + [H]; 111.0
C-H: O=C(O)c1[c]sc(-c2ccccc2)n1 + [H]; 120.7
C-H: O=C(O)c1csc(-c2[c]cccc2)n1 + [H]; 112.5
C-H: O=C(O)c1csc(-c2c[c]ccc2)n1 + [H]; 113.1
C-H: O=C(O)c1csc(-c2cc[c]cc2)n1 + [H]; 113.3

**O=C(NCCO)NCC1CC1**

C-N: O=[C]NCC1CC1 + [NH]CCO; 93.0
C-N: [NH]C(=O)NCC1CC1 + [CH2]CO; 91.6
C-C: [CH2]NC(=O)NCC1CC1 + [CH2]O; 81.5
C-O: [CH2]CNC(=O)NCC1CC1 + [OH]; 95.9
C-N: O=[C]NCCO + [NH]CC1CC1; 93.9
C-N: [NH]C(=O)NCCO + [CH2]C1CC1; 88.0
C-C: [CH2]NC(=O)NCCO + [CH]1CC1; 91.7
N-H: O=C([N]CCO)NCC1CC1 + [H]; 100.4
C-H: O=C(N[CH]CO)NCC1CC1 + [H]; 92.8
C-H: O=C(NC[CH]O)NCC1CC1 + [H]; 91.1
O-H: [O]CCNC(=O)NCC1CC1 + [H]; 105.2
N-H: O=C([N]CC1CC1)NCCO + [H]; 100.8
C-H: O=C(N[CH]C1CC1)NCCO + [H]; 92.5
C-H: O=C(NCCO)NC[C]1CC1 + [H]; 106.2
C-H: O=C(NCCO)NCC1[CH]C1 + [H]; 108.0

**O=C(O)CCC(=O)OO[N+](=O)[O-]**

C-O: O=[C]CCC(=O)OO[N+](=O)[O-] + [OH]; 110.7
C-C: O=[C]O + [CH2]CC(=O)OO[N+](=O)[O-]; 93.8
C-C: [CH2]C(=O)O + [CH2]C(=O)OO[N+](=O)[O-]; 83.6
O-O: [O]C(=O)CCC(=O)O + [O][N+](=O)[O-]; 31.2
O-H: [O]C(=O)CCC(=O)OO[N+](=O)[O-] + [H]; 111.5
C-H: O=C(O)[CH]CC(=O)OO[N+](=O)[O-] + [H]; 97.4
C-H: O=C(O)C[CH]C(=O)OO[N+](=O)[O-] + [H]; 95.9
N-O: [O]OC(=O)CCC(=O)O + O=[N+][O-]; 29.4

**O=CCOC(=O)NCC1CC1**

C-C: [CH]=O + [CH2]OC(=O)NCC1CC1; 81.1
C-O: [CH2]C=O + [O]C(=O)NCC1CC1; 80.2
C-O: [O]CC=O + O=[C]NCC1CC1; 99.6
C-N: O=[C]OCC=O + [NH]CC1CC1; 104.1
C-N: [NH]C(=O)OCC=O + [CH2]C1CC1; 94.6
C-C: [CH2]NC(=O)OCC=O + [CH]1CC1; 93.6
C-H: O=[C]COC(=O)NCC1CC1 + [H]; 89.5
C-H: O=C[CH]OC(=O)NCC1CC1 + [H]; 87.3
N-H: O=CCOC(=O)[N]CC1CC1 + [H]; 108.0
C-H: O=CCOC(=O)N[CH]C1CC1 + [H]; 93.4
C-H: O=CCOC(=O)NC[C]1CC1 + [H]; 106.6
C-H: O=CCOC(=O)NCC1[CH]C1 + [H]; 109.0